A distorted molecule: calculated forces (kcal/mol/Å, ±0.2) and positions (Å); atoms in the order of the SMILES, hydrogens last

C#CCC(=O)CCC(=O)[C@@H]1CO1:

Energy above the relaxed shape: 5.6 kcal/mol

atom Fx Fy Fz x y z
C1 -0.1 -0.6 -0.2 -2.976 3.320 0.155
C2 20.0 2.7 12.6 -2.063 2.776 0.723
C3 -92.5 -87.8 -47.4 -0.889 2.173 1.420
C4 7.7 18.0 12.8 -0.171 1.155 0.494
O5 2.9 -4.9 -3.2 1.032 1.069 0.592
C6 -3.5 2.3 2.9 -0.964 0.301 -0.464
C7 1.3 0.9 1.1 -0.117 -0.823 -1.022
C8 0.6 -0.3 -0.1 0.318 -1.764 0.076
O9 -0.4 -0.1 0.3 -0.310 -1.897 1.104
C10 0.3 0.5 -0.6 1.571 -2.550 -0.129
C11 -0.7 0.8 -0.5 2.811 -1.825 -0.434
O12 0.0 0.0 0.5 2.125 -2.560 -1.444
H13 -0.7 -0.8 -0.4 -3.782 3.804 -0.337
H14 12.0 15.4 -8.2 -1.322 1.515 2.222
H15 53.9 55.4 30.0 -0.242 2.840 1.792
H16 -0.3 -0.2 -0.2 -1.840 -0.082 0.060
H17 0.0 0.1 0.1 -1.339 0.950 -1.258
H18 -0.3 -0.1 0.2 0.754 -0.444 -1.552
H19 -0.5 0.0 -0.3 -0.683 -1.415 -1.744
H20 -0.1 -0.4 0.2 1.625 -3.483 0.418
H21 0.4 -0.3 0.1 3.748 -2.253 -0.109
H22 0.0 -0.6 0.2 2.771 -0.747 -0.534